Reaction energies, calculated (gas phase, 298.15 K, ±3 kJ/mol)

reaction: heat of reaction (kJ/mol)
CC(C)(C)c1ccnc(Cc2ccccc2)n1 + O[N+](=O)[O-] ⇌ CC(C)(C)c1nc(Cc2ccccc2)ncc1[N+](=O)[O-] + O: -88
CC(C)(C)c1ccnc(Cl)n1 + ClCl ⇌ CC(C)(CCl)c1ccnc(Cl)n1 + Cl: -124
CC(C)(C)c1ccnc(O)n1 + ClCl ⇌ CC(C)(C)c1cc(Cl)nc(O)n1 + Cl: -128
CC(C)(C)c1nccc(C(=O)O)n1 + O[N+](=O)[O-] ⇌ CC(C)(C)c1ncc([N+](=O)[O-])c(C(=O)O)n1 + O: -74
CC(C)(C)c1nccc(C(N)=O)n1 + O[N+](=O)[O-] ⇌ CC(C)(C)c1nc(C(N)=O)cc([N+](=O)[O-])n1 + O: -110
CC(C)(C)c1nccc(C2CC2)n1 + [H][H] ⇌ CC(C)c1ccnc(C(C)(C)C)n1: -147